Geometry and vibrations of N#CC/C=C/[C@@H]1C[C@H]1C1CCC1, C11H15N, computed (gas phase, Å, at the energy minimum)

27
N#CC/C=C/[C@@H]1C[C@H]1C1CCC1 C11H15N
H -0.562 2.233 1.245
H -3.939 -1.463 1.674
C -0.248 0.115 0.663
H -2.979 -2.901 2.065
C 3.266 0.046 -3.220
H 0.981 0.090 -2.243
C 0.182 1.540 0.879
H 0.515 -0.635 0.841
H -2.318 -0.243 3.155
H -1.381 -2.337 0.225
H 2.592 1.943 -0.427
C -1.944 -0.909 2.380
C -2.933 -1.879 1.698
C 3.570 0.970 -2.129
C 2.388 1.261 -1.243
H -1.071 -1.442 2.758
H -0.886 1.338 -1.036
C -2.191 -1.620 0.369
C 1.166 0.757 -1.407
H 1.183 1.716 1.243
H 3.951 1.895 -2.566
H -2.335 0.510 0.780
C 0.012 1.019 -0.520
H 4.388 0.545 -1.545
N 3.009 -0.687 -4.076
C -1.643 -0.311 0.985
H -2.773 -1.552 -0.547

Harmonic vibrations (cm^-1): 32, 43, 75, 86, 129, 141, 187, 207, 284, 294, 358, 363, 414, 436, 540, 620, 674, 759, 775, 786, 848, 875, 903, 913, 925, 938, 951, 961, 968, 995, 1008, 1046, 1055, 1061, 1079, 1109, 1129, 1147, 1202, 1219, 1227, 1241, 1253, 1257, 1259, 1274, 1286, 1296, 1312, 1344, 1369, 1391, 1454, 1475, 1482, 1491, 1506, 1520, 1724, 2302, 3035, 3048, 3053, 3057, 3068, 3083, 3113, 3117, 3132, 3137, 3141, 3144, 3148, 3172, 3232
Zero-point energy: 6.365 eV
Entropy at 298.15 K (vibrations below 60 cm^-1 counted as 60): 463.6 J/(mol K)
Rotational constants (GHz): 2.060, 0.359, 0.321